Conformers of C[C@@H](CC(C)(C)C)c1ccnnc1 (calculated, isolated molecules, atoms numbered as in the SMILES, hydrogens last, ±0.1 kcal/mol)

{"conformer": "1", "shape": "C1-C2-C3-C4 -167°; C2-C3-C4-C5 54°; C1-C2-C8-C9 -67°", "energy_above_the_lowest_kcal_per_mol": 0.00}
{"conformer": "2", "shape": "C1-C2-C3-C4 -169°; C2-C3-C4-C5 -70°; C1-C2-C8-C9 110°", "energy_above_the_lowest_kcal_per_mol": 0.14}
{"conformer": "3", "shape": "C1-C2-C3-C4 -99°; C2-C3-C4-C5 175°; C1-C2-C8-C9 110°", "energy_above_the_lowest_kcal_per_mol": 1.25}
{"conformer": "4", "shape": "C1-C2-C3-C4 -98°; C2-C3-C4-C5 -68°; C1-C2-C8-C9 168°", "energy_above_the_lowest_kcal_per_mol": 1.88}
{"conformer": "5", "shape": "C1-C2-C3-C4 -64°; C2-C3-C4-C5 -43°; C1-C2-C8-C9 123°", "energy_above_the_lowest_kcal_per_mol": 1.89}